## Geometry, calculated (isolated molecules, Å, at the energy minimum)

20
C10H8N2
H -3.4439 2.0928 -0.2149
C -0.0750 0.7684 -1.2428
C 0.0530 -1.2548 2.0923
C 1.8974 -0.6079 -0.8160
C 0.0565 -0.4947 0.7843
C 1.4630 -1.7997 1.6524
C 1.2828 -0.9674 0.3965
H -2.3886 2.7538 -2.3755
H 1.5920 0.5964 -2.5717
N -1.9030 0.8724 0.3632
C 1.1995 0.2627 -1.6215
H 2.2860 -1.4956 2.2968
N -0.7013 1.6265 -2.0960
H 1.5057 -2.8764 1.4980
H 2.8655 -0.9849 -1.1142
C -1.8737 2.0709 -1.7114
C -0.6852 0.3950 -0.0107
C -2.4733 1.6952 -0.4839
H -0.7201 -2.0146 2.1867
H 0.0625 -0.6381 2.9885

Structure: c1cnc2c3c(ccc2n1)CC3